Calculated bond lengths and angles (isolated molecules, atoms numbered as in the SMILES, hydrogens last)

**OC[C@@H]1C=C1S**

bond,length (Å)
O1-C2,1.421
C2-C3,1.506
C3-C4,1.508
C4=C5,1.299
C5-S6,1.712
C5-C3,1.502
O1-H7,0.959
C2-H8,1.090
C2-H9,1.095
C3-H10,1.089
C4-H11,1.072
S6-H12,1.339

angle,value (degrees)
O1-C2-C3,112.5
C2-C3-C4,120.9
C2-C3-C5,120.3
C4-C3-C5,51.1
C3-C4-C5,64.2
C4-C5-S6,154.4
C4-C5-C3,64.7
S6-C5-C3,140.9

**C=C[C@@H](CC#N)OC=N**

bond,length (Å)
C1=C2,1.330
C2-C3,1.493
C3-C4,1.532
C4-C5,1.462
C5#N6,1.156
C3-O7,1.437
O7-C8,1.340
C8=N9,1.266
C1-H10,1.082
C1-H11,1.080
C2-H12,1.083
C3-H13,1.089
C4-H14,1.088
C4-H15,1.089
C8-H16,1.086
N9-H17,1.013

angle,value (degrees)
C1-C2-C3,122.7
C2-C3-C4,112.6
C2-C3-O7,106.6
C4-C3-O7,109.8
C3-C4-C5,112.1
C4-C5-N6,179.1
C3-O7-C8,116.5
O7-C8-N9,123.4

**C=CCSCN**

bond,length (Å)
C1=C2,1.333
C2-C3,1.490
C3-S4,1.815
S4-C5,1.825
C5-N6,1.442
C1-H7,1.083
C1-H8,1.080
C2-H9,1.084
C3-H10,1.090
C3-H11,1.090
C5-H12,1.088
C5-H13,1.088
N6-H14,1.011
N6-H15,1.011

angle,value (degrees)
C1-C2-C3,123.7
C2-C3-S4,112.2
C3-S4-C5,99.7
S4-C5-N6,117.3

**CS(=O)(=O)/C=C/C=N/OC(F)(F)F**

bond,length (Å)
C1-S2,1.764
S2=O3,1.431
S2=O4,1.431
S2-C5,1.759
C5=C6,1.336
C6-C7,1.450
C7=N8,1.279
N8-O9,1.407
O9-C10,1.368
C10-F11,1.324
C10-F12,1.319
C10-F13,1.323
C1-H14,1.088
C1-H15,1.086
C1-H16,1.087
C5-H17,1.082
C6-H18,1.083
C7-H19,1.086

angle,value (degrees)
C1-S2-O3,108.0
C1-S2-O4,108.2
C1-S2-C5,103.1
O3-S2-O4,120.9
O3-S2-C5,107.1
O4-S2-C5,108.1
S2-C5-C6,120.2
C5-C6-C7,121.8
C6-C7-N8,117.7
C7-N8-O9,109.1
N8-O9-C10,108.9
O9-C10-F11,112.1
O9-C10-F12,106.0
O9-C10-F13,112.2

**C/N=C(\CC1CCC1)C(C)C**

bond,length (Å)
C1-N2,1.456
N2=C3,1.274
C3-C4,1.512
C4-C5,1.523
C5-C6,1.547
C6-C7,1.544
C7-C8,1.544
C3-C9,1.514
C9-C10,1.531
C9-C11,1.520
C8-C5,1.544
C1-H12,1.086
C1-H13,1.093
C1-H14,1.092
C4-H15,1.091
C4-H16,1.093
C5-H17,1.092
C6-H18,1.091
C6-H19,1.088
C7-H20,1.089
C7-H21,1.087
C8-H22,1.091
C8-H23,1.088
C9-H24,1.094
C10-H25,1.090
C10-H26,1.090
C10-H27,1.090
C11-H28,1.088
C11-H29,1.089
C11-H30,1.090

angle,value (degrees)
C1-N2-C3,118.7
N2-C3-C4,125.2
N2-C3-C9,118.7
C4-C3-C9,116.1
C3-C4-C5,111.5
C4-C5-C6,119.8
C4-C5-C8,118.7
C6-C5-C8,87.9
C5-C6-C7,88.0
C6-C7-C8,88.0
C7-C8-C5,88.1
C3-C9-C10,109.1
C3-C9-C11,112.9
C10-C9-C11,110.7

**CN(c1ccnnc1)[C@@]1(C(=O)O)Cc2csnc2C1**

bond,length (Å)
C1-N2,1.463
N2-C3,1.396
C3:C4,1.386
C4:C5,1.395
C5:N6,1.325
N6:N7,1.339
N7:C8,1.321
N2-C9,1.462
C9-C10,1.527
C10=O11,1.203
C10-O12,1.339
C9-C13,1.564
C13-C14,1.497
C14:C15,1.366
C15:S16,1.710
S16:N17,1.652
N17:C18,1.313
C18-C19,1.496
C8:C3,1.412
C19-C9,1.566
C18:C14,1.412
C1-H20,1.083
C1-H21,1.094
C1-H22,1.085
C4-H23,1.079
C5-H24,1.082
C8-H25,1.081
O12-H26,0.966
C13-H27,1.090
C13-H28,1.089
C15-H29,1.078
C19-H30,1.092
C19-H31,1.087

angle,value (degrees)
C1-N2-C3,115.3
C1-N2-C9,115.1
C3-N2-C9,117.3
N2-C3-C4,125.4
N2-C3-C8,120.1
C4-C3-C8,114.5
C3-C4-C5,117.7
C4-C5-N6,125.0
C5-N6-N7,117.8
N6-N7-C8,120.2
N7-C8-C3,124.9
N2-C9-C10,110.4
N2-C9-C13,113.2
N2-C9-C19,110.1